**Geometry and vibrations of C#Cc1cncc(N(C)C)c1, C9H10N2, computed (gas phase, Å, at the energy minimum)**

21
C#Cc1cncc(N(C)C)c1 C9H10N2
C -0.039 0.357 0.374
C 1.447 1.702 1.739
H 0.652 2.134 2.342
N -2.056 1.402 -0.464
C -0.293 -0.752 -0.441
H 2.917 -0.358 1.705
C -1.720 -1.896 -2.073
C 2.136 -0.523 0.968
H -2.182 -3.682 -3.394
H 1.795 -1.551 1.076
H 2.565 -0.402 -0.033
H -0.818 2.316 0.876
C -2.294 0.329 -1.214
H 1.703 2.412 0.943
H 2.313 1.571 2.381
C -1.435 -0.771 -1.238
C -0.964 1.416 0.297
C -1.965 -2.846 -2.777
H 0.373 -1.599 -0.467
N 1.053 0.405 1.226
H -3.187 0.338 -1.823

Frequencies (harmonic, cm-1): 56, 117, 120, 148, 175, 194, 279, 289, 363, 394, 436, 487, 492, 555, 557, 616, 630, 660, 696, 715, 879, 890, 900, 936, 1004, 1037, 1086, 1133, 1157, 1180, 1189, 1244, 1252, 1303, 1353, 1388, 1450, 1471, 1477, 1492, 1499, 1513, 1518, 1537, 1601, 1637, 2167, 2987, 2993, 3091, 3096, 3138, 3146, 3192, 3202, 3226, 3464
Zero-point energy: 447 kJ/mol
Entropy at 298.15 K (vibrations below 60 cm^-1 counted as 60): 420.6 J/(mol K)
Rotational constants (GHz): 2.164, 0.741, 0.557